**Computed bonds broken and formed (gas phase, 298.15 K, bond dissociation enthalpies in kJ/mol, ±2 kJ/mol)**

C=CCOC=CS(C)=O + Br -> CS(=O)C=CBr + C=CCO
Broken: C-O in C=CCOC=CS(C)=O 421.0, Br-H in Br 364.7
Formed: C-Br in CS(=O)C=CBr 330.0, O-H in C=CCO 442.0
ΔH = 785.7 - 772.0 = 13.7 kJ/mol

C=CCOC=Cc1ccc(C#N)cc1 + N -> C=CCN + N#Cc1ccc(C=CO)cc1
Broken: C-O in C=CCOC=Cc1ccc(C#N)cc1 181.9, N-H in N 448.6
Formed: C-N in C=CCN 297.2, O-H in N#Cc1ccc(C=CO)cc1 325.9
ΔH = 630.5 - 623.1 = 7.4 kJ/mol

C=CCOC=Cc1ccc(N)cc1 + S -> C=CC(S)OC=Cc1ccc(N)cc1 + [H][H]
Broken: C-H in C=CCOC=Cc1ccc(N)cc1 338.5, S-H in S 380.5
Formed: C-S in C=CC(S)OC=Cc1ccc(N)cc1 236.6, H-H in [H][H] 435.4
ΔH = 719.0 - 672.0 = 47.0 kJ/mol

C=CCOC=Cc1ccccc1 + O -> Oc1ccccc1 + C=CCOC=C
Broken: C-C in C=CCOC=Cc1ccccc1 489.2, O-H in O 496.4
Formed: C-O in Oc1ccccc1 465.9, C-H in C=CCOC=C 472.4
ΔH = 985.6 - 938.3 = 47.3 kJ/mol

C=COC(C=C)C(=O)O + [H][H] -> C=CC(O)C(=O)O + C=C
Broken: O-C in C=COC(C=C)C(=O)O 420.6, H-H in [H][H] 435.4
Formed: O-H in C=CC(O)C(=O)O 457.5, C-H in C=C 462.1
ΔH = 856.0 - 919.6 = -63.6 kJ/mol